Geometry (calculated, gas phase, Å, at the energy minimum)

C=CO[C@@H](N)/C=C\CN, C6H12N2O:

21
C=CO[C@@H](N)/C=C\CN
H 0.0740 -0.0664 -2.0102
H 0.0711 -2.3318 -1.4829
N -0.5472 -1.4116 1.7646
H 2.1584 0.6039 0.0598
C -0.4320 0.8345 -0.0906
H -2.0406 1.7679 0.6875
H 1.4306 3.2601 -1.3418
H -1.3804 -0.8513 1.6251
C -0.1350 -0.3437 -0.9836
H -2.3786 0.8591 -0.6293
H 3.2832 1.9430 -0.5475
H -1.2147 -3.0110 0.4951
O -0.0603 2.0434 -0.7782
H 0.4956 -2.9530 0.8490
N -1.8324 0.8936 0.2216
C -0.3715 -2.3212 0.6415
C 1.2666 2.3099 -0.8535
C -0.1290 -1.6409 -0.6705
C 2.2825 1.5648 -0.4129
H -0.6703 -1.9412 2.6160
H 0.1302 0.7918 0.8408

Rotational constants (GHz): 2.505, 1.039, 0.908

C=CO[C@@H](N)/C=C/Cl, C5H8ClNO:

16
C=CO[C@@H](N)/C=C/Cl
C -0.0669 0.3059 -0.0391
H 0.5011 -2.9170 -2.1988
C -0.5257 2.3320 1.3162
H -0.9772 -0.4583 1.5841
H 2.0951 -2.1315 -0.5890
C 0.2755 -2.0199 -1.6458
H -1.5334 2.0206 1.5393
C 0.3122 1.6208 0.5719
H 1.3095 1.9793 0.3599
N -1.1960 -0.2786 0.6127
H -0.6556 -1.5197 -1.8621
C 1.1763 -1.5888 -0.7592
O 1.1323 -0.4887 0.0291
H -0.3068 0.4435 -1.0964
H -1.4535 -1.1550 0.1818
Cl -0.0868 3.8554 1.9952

Rotational constants (GHz): 6.103, 0.632, 0.594

C=CO[C@@H](N)/C=C\OC(C)=O, C7H11NO3:

22
C=CO[C@@H](N)/C=C\OC(C)=O
C 0.5385 -0.9593 1.1431
O -0.6964 0.9702 0.6390
H -2.2705 3.8262 0.3694
H -0.8997 -3.3941 -0.5272
C 1.6510 0.0565 -1.7275
H -0.4780 -1.0804 -0.7439
C 0.1114 -1.7100 -0.0784
C 0.1577 0.2699 1.4666
N -0.6673 -2.8477 0.2911
H 2.2772 0.6248 -2.3968
O 1.2819 -2.1516 -0.7990
C 1.9300 -1.2378 -1.5624
C -1.0607 2.2237 1.0420
O -0.6799 2.7299 2.0588
H -0.1493 -3.4423 0.9242
H 0.8459 0.5675 -1.2252
H 2.7607 -1.7052 -2.0720
H 1.2150 -1.4697 1.8154
H 0.4702 0.7980 2.3529
H -1.4886 2.8901 -0.9295
C -1.9846 2.8352 0.0374
H -2.8644 2.2059 -0.0779

Rotational constants (GHz): 1.820, 0.593, 0.527

C=CO[C@@H](N)/C=C\SC, C6H11NOS:

20
C=CO[C@@H](N)/C=C\SC
C -0.4801 -0.3665 -1.8018
H -1.8988 1.9112 -2.9697
H -0.8220 -2.0712 -0.6265
H -0.8194 1.1701 -4.1801
S 0.2083 1.2268 -2.0003
C -0.8717 1.8266 -3.3143
H -0.9492 -0.7880 -2.6825
C -0.0753 -0.9917 2.8990
N 1.6324 -0.4408 0.4508
H 2.0674 -0.1538 1.3169
C -0.4128 -1.0713 -0.6691
H 0.4091 0.3661 4.3883
H -0.1859 0.4538 0.8027
C 0.3808 0.1892 3.3254
C 0.2089 -0.5424 0.5848
H -0.3907 -1.7527 3.5987
O -0.2244 -1.4326 1.6295
H 0.7051 0.9856 2.6738
H -0.5072 2.8109 -3.5969
H 2.0255 -1.3294 0.1712

Rotational constants (GHz): 3.269, 0.613, 0.583